## Geometry and vibrations, computed (gas phase, Å, at the energy minimum)

### C/N=C(\Cc1ccc(Cl)cc1)B(O)O, C9H11BClNO2

25
C/N=C(\Cc1ccc(Cl)cc1)B(O)O C9H11BClNO2
H -0.2141 1.5752 -3.5663
H 1.1062 1.6598 -1.4768
H -1.5797 -2.3452 -2.5482
C 0.3416 0.0615 1.6408
C 0.5142 0.7818 -1.6995
H -0.5001 -3.0258 2.7162
H 2.0675 0.5139 0.4158
H -0.2595 -2.2619 -0.4513
N -0.0222 1.2234 2.0456
H 0.4588 3.2380 2.1358
H 1.7513 -1.2004 0.6712
O -0.0397 -2.4083 2.1432
C -0.9931 -1.4725 -2.3023
C -0.2502 -1.4193 -1.1298
H -1.2507 0.1500 3.5039
B -0.3355 -1.1168 2.4562
C 0.5115 -0.2932 -0.8126
H 1.4625 2.3418 0.9807
Cl -1.8962 -0.4455 -4.6321
C -0.9743 -0.3862 -3.1669
C 1.2805 -0.2356 0.4861
H -0.2265 2.7042 0.6041
O -1.1910 -0.8145 3.4581
C 0.4618 2.4325 1.4063
C -0.2231 0.7432 -2.8780

Vibrational wavenumbers, cm⁻¹: 19, 45, 63, 79, 97, 132, 162, 208, 217, 304, 313, 366, 376, 408, 417, 442, 472, 524, 541, 597, 643, 651, 706, 713, 731, 779, 823, 846, 864, 922, 968, 989, 1005, 1035, 1038, 1072, 1089, 1118, 1120, 1134, 1157, 1199, 1216, 1233, 1311, 1317, 1339, 1415, 1436, 1441, 1462, 1485, 1491, 1520, 1531, 1620, 1644, 1670, 3024, 3064, 3094, 3115, 3129, 3180, 3189, 3211, 3212, 3728, 3851
Zero-point energy: 510 kJ/mol
Entropy at 298.15 K (vibrations below 60 cm^-1 counted as 60): 494.9 J/(mol K)
Rotational constants (GHz): 1.108, 0.299, 0.263

### C/N=C(\Cc1ccc(Cl)cc1)C(F)(F)F, C10H9ClF3N

24
C/N=C(\Cc1ccc(Cl)cc1)C(F)(F)F C10H9ClF3N
C 0.7236 -2.1324 -1.3726
H -1.0376 -3.6687 1.0831
F 0.9135 3.8155 -1.0958
C -1.0807 0.8951 0.0770
H -1.5857 0.9623 1.0422
C -0.6673 -2.8692 0.4588
N 1.0304 2.0250 0.8133
H -1.8217 1.1524 -0.6800
H 1.6663 1.5812 2.7296
H 1.8597 0.2793 1.5602
C 0.3031 -0.8258 -1.1588
F -1.2268 3.6352 -0.9416
C -0.0793 2.9495 -1.0663
C 0.0334 1.9206 0.0423
H 0.2595 0.6145 2.2319
C -1.0765 -1.5561 0.6606
H 1.4238 -2.3663 -2.1607
H -1.7752 -1.3376 1.4580
C 1.1908 1.0726 1.8957
C -0.6011 -0.5218 -0.1416
H 0.6865 -0.0393 -1.7949
Cl 0.7551 -4.7750 -0.8185
C 0.2331 -3.1454 -0.5597
F -0.1268 2.3342 -2.2624

Vibrational wavenumbers, cm⁻¹: 23, 39, 40, 72, 95, 138, 174, 184, 245, 278, 311, 336, 352, 392, 410, 414, 424, 497, 525, 581, 619, 643, 673, 709, 746, 812, 820, 843, 856, 921, 966, 984, 1020, 1036, 1090, 1120, 1123, 1134, 1164, 1165, 1202, 1205, 1235, 1250, 1302, 1325, 1348, 1399, 1437, 1440, 1475, 1489, 1518, 1533, 1621, 1648, 1741, 3031, 3053, 3099, 3104, 3135, 3175, 3189, 3212, 3214
Zero-point energy: 457 kJ/mol
Entropy at 298.15 K (vibrations below 60 cm^-1 counted as 60): 501.2 J/(mol K)
Rotational constants (GHz): 1.238, 0.234, 0.224

### C/N=C(/Cc1ccc(Cl)cc1)C(F)F, C10H10ClF2N

24
C/N=C(/Cc1ccc(Cl)cc1)C(F)F C10H10ClF2N
C 1.6238 -2.4350 -1.7946
C 1.2568 -1.3730 -2.6074
C 0.9423 -0.1503 -2.0231
H 1.9690 -3.1341 0.2014
H -2.6320 0.6733 2.3651
H -1.5132 0.1442 3.6375
H 1.2186 -1.5027 -3.6787
H 0.5448 2.1093 -0.7492
H 0.6486 0.6791 -2.6520
C 1.6798 -2.2950 -0.4135
Cl 2.0201 -3.9611 -2.5114
C 0.6509 1.3372 0.0108
H 1.3990 -0.9481 1.2286
N -0.5268 1.0829 2.0849
C -1.9343 1.2271 0.0741
H -1.8849 1.8490 3.4470
F -2.6878 2.2855 0.4758
F -1.7274 1.3715 -1.2576
C -0.6110 1.2231 0.8262
C 0.9943 0.0173 -0.6424
C 1.3621 -1.0683 0.1535
H -2.5172 0.3191 0.2214
H 1.4408 1.6286 0.7001
C -1.7163 0.9205 2.9036

Vibrational wavenumbers, cm⁻¹: 28, 36, 49, 54, 101, 127, 201, 228, 255, 291, 308, 327, 380, 406, 416, 470, 498, 504, 613, 642, 657, 696, 761, 802, 843, 846, 863, 935, 967, 986, 1037, 1048, 1098, 1117, 1119, 1124, 1128, 1166, 1197, 1203, 1222, 1288, 1309, 1323, 1348, 1392, 1396, 1440, 1448, 1482, 1491, 1518, 1530, 1622, 1645, 1726, 3036, 3074, 3097, 3112, 3127, 3131, 3180, 3187, 3211, 3213
Zero-point energy: 479 kJ/mol
Entropy at 298.15 K (vibrations below 60 cm^-1 counted as 60): 490.4 J/(mol K)
Rotational constants (GHz): 1.331, 0.274, 0.251

### C/N=C(\Cc1ccc(Cl)cc1)C(F)F, C10H10ClF2N

24
C/N=C(\Cc1ccc(Cl)cc1)C(F)F C10H10ClF2N
H 1.1417 -0.8147 -1.3868
F -0.1945 0.1173 -3.2449
H -0.4451 2.1046 -3.2084
C 0.9557 -1.0867 -0.3565
H -0.9027 1.8768 1.2258
C 0.4952 -1.8009 2.2914
H -2.0939 0.3499 0.1609
F -2.1550 1.0638 -3.1435
H 0.8425 1.9893 0.9777
H -1.7781 -0.6404 -1.2481
N -0.2456 2.2801 -0.7695
H 2.8554 -2.0714 -0.1258
H -1.3890 -0.8161 2.0641
C 1.9238 -1.7941 0.3443
C -0.1209 2.3993 0.6720
C -0.2483 -0.7267 0.2492
H -0.1382 3.4535 0.9337
C 1.6840 -2.1463 1.6661
Cl 2.8862 -3.0286 2.5450
C -1.3081 0.0249 -0.5231
C -0.7699 1.2325 -1.2594
H 0.3255 -2.0812 3.3203
C -0.4627 -1.0907 1.5759
C -0.8579 1.2058 -2.7603

Vibrational wavenumbers, cm⁻¹: 26, 42, 60, 73, 103, 137, 170, 180, 267, 278, 335, 349, 367, 399, 413, 416, 504, 572, 609, 641, 649, 709, 744, 812, 844, 852, 873, 939, 968, 986, 1028, 1036, 1073, 1109, 1121, 1125, 1142, 1161, 1196, 1202, 1227, 1272, 1311, 1336, 1360, 1378, 1399, 1435, 1440, 1477, 1488, 1518, 1533, 1621, 1647, 1730, 3028, 3052, 3098, 3099, 3135, 3147, 3175, 3192, 3211, 3214
Zero-point energy: 479 kJ/mol
Entropy at 298.15 K (vibrations below 60 cm^-1 counted as 60): 490.5 J/(mol K)
Rotational constants (GHz): 1.330, 0.275, 0.256

### C/N=C(\Cc1ccc(Cl)cc1)C1CCC1, C13H16ClN

31
C/N=C(\Cc1ccc(Cl)cc1)C1CCC1 C13H16ClN
C 1.1091 -0.3414 2.5701
C 0.1339 -0.3696 1.5729
H -1.8134 0.3438 1.0145
Cl -0.5326 1.9386 5.4005
C 1.7447 0.1661 -2.3070
C -2.1878 -2.0285 -0.7832
H 1.5650 1.0419 -4.3853
H -0.6467 2.1036 -2.7448
H -2.0318 -2.1382 0.2924
H -1.9324 -2.9713 -1.2699
H 1.6703 0.3816 4.5199
N -1.4339 -0.9475 -1.3966
C -1.0492 0.3377 1.7808
C 1.3754 1.2563 -3.3366
H 0.6674 1.2902 -0.7879
H 1.8362 2.2086 -3.0785
C -0.3195 -0.5850 -0.8988
H 1.6663 -0.8312 -2.7409
C 0.4408 0.5320 -1.5432
H -0.6706 0.4547 -3.3978
H -2.1789 1.5981 3.1138
C 0.9122 0.3626 3.7511
C -1.2620 1.0495 2.9566
C -0.2781 1.0532 3.9341
H -3.2462 -1.8498 -0.9586
H 2.0378 -0.8773 2.4225
H 1.4320 -1.2277 0.1183
C -0.0836 1.1781 -2.8363
C 0.3592 -1.1814 0.3163
H 0.0256 -2.2063 0.4790
H 2.6907 0.2584 -1.7773

Vibrational wavenumbers, cm⁻¹: 8, 15, 40, 52, 83, 104, 131, 164, 200, 251, 286, 328, 329, 383, 398, 416, 454, 494, 521, 598, 642, 664, 700, 738, 755, 789, 821, 842, 846, 883, 915, 938, 943, 963, 970, 986, 1008, 1036, 1052, 1078, 1115, 1121, 1124, 1137, 1153, 1180, 1200, 1205, 1214, 1234, 1256, 1258, 1263, 1279, 1283, 1288, 1318, 1346, 1400, 1437, 1439, 1480, 1484, 1492, 1494, 1519, 1530, 1532, 1619, 1645, 1720, 3016, 3035, 3048, 3054, 3067, 3080, 3085, 3093, 3113, 3117, 3126, 3143, 3177, 3182, 3211, 3212
Zero-point energy: 684 kJ/mol
Entropy at 298.15 K (vibrations below 60 cm^-1 counted as 60): 515.7 J/(mol K)
Rotational constants (GHz): 1.006, 0.239, 0.222